## Reaction enthalpies from bond strengths, calculated (gas phase, 298.15 K, bond dissociation enthalpies in kcal/mol, ±0.4 kcal/mol)

ClCC#CCBr + methane, C → chloroethane, CCCl + C#CCBr; broken C-C in ClCC#CCBr 120.7, C-H in methane, C 104.7; formed C-C in chloroethane, CCCl 89.2, C-H in C#CCBr 133.9; ΔH 225.4 - 223.1 = 2.3 kcal/mol